# Geometry, computed (gas phase, Å, at the energy minimum)

20
C9H9NO
H 0.87 -0.00 -2.93
H 0.22 1.66 -0.45
C 1.44 -0.56 0.66
H -2.94 0.10 1.21
H 2.19 -1.20 1.12
O -0.93 -0.03 0.74
C -0.68 1.39 -2.98
C 1.82 0.23 -0.36
H -0.44 -0.32 -1.81
H -2.31 -1.57 3.27
C 0.94 1.19 -1.11
H 2.85 0.16 -0.68
C -0.26 -1.40 2.37
N -1.35 2.14 -3.54
C 0.14 -0.69 1.28
H 1.56 1.97 -1.56
C -2.01 -0.34 1.51
C 0.18 0.47 -2.24
H 0.38 -2.01 2.99
C -1.66 -1.17 2.52

Structure: N#CCC/C=C\c1ccco1

31
C11H19N
H -2.23 0.21 2.47
H 1.86 0.06 -0.94
H 1.49 -3.13 -2.45
H -1.63 -0.39 0.25
C 1.40 -1.06 -2.66
H -0.82 0.94 -2.10
C -1.19 0.52 2.62
H 0.76 -0.28 2.10
C 1.08 -2.31 -0.59
H -0.68 -1.48 -1.38
H 0.80 1.37 0.44
C -1.15 2.13 0.62
C 0.10 1.09 -1.53
H -1.77 2.59 2.65
C 0.96 -0.17 -1.52
H -2.17 1.91 0.29
H 0.59 -3.27 -0.41
C -0.29 -0.47 1.87
H -0.94 3.16 0.34
C 0.12 -1.15 -0.71
H -0.51 -1.49 2.19
N 1.76 -2.31 -1.92
H 2.27 -0.70 -3.20
C -1.03 1.97 2.14
C -0.18 1.16 -0.02
H -0.05 2.34 2.44
H -1.00 0.47 3.69
H 0.60 1.98 -1.90
H 0.59 -1.22 -3.37
H 1.81 -2.15 0.20
C -0.55 -0.29 0.39

Structure: C1CC[C@H]2[C@H](C1)C[C@@H]1CNC[C@H]12

31
C11H19N
C -0.12 2.00 -0.14
C 0.61 2.86 0.89
C 0.09 -2.60 -1.62
H -0.80 -2.52 -2.25
H 0.55 -3.04 0.43
H 0.66 -3.46 -2.00
H 1.86 -1.42 -1.21
H -0.80 -0.05 -1.76
H 1.78 1.10 -0.64
C -0.26 -0.41 0.27
H -1.27 1.98 2.57
C -0.86 0.92 0.72
C 0.92 -1.32 -1.76
H 0.91 1.71 -2.06
H -0.44 0.43 2.82
C -1.10 -1.66 0.41
H 0.68 -0.55 0.82
C 0.79 1.21 -1.10
H -1.34 -1.85 1.46
C -0.34 -2.86 -0.18
H -0.00 3.73 1.17
N 0.80 1.94 2.01
H 1.18 -1.14 -2.80
H 1.09 2.41 2.85
H 1.57 3.22 0.53
H -1.94 0.93 0.55
H -2.04 -1.53 -0.12
C 0.13 -0.15 -1.19
C -0.51 1.30 2.16
H -0.83 2.60 -0.71
H -0.95 -3.76 -0.13

Structure: C1CC[C@H]2[C@H](C1)C[C@@H]1CNC[C@@H]12